**Reaction energies, calculated (gas phase, 298.15 K, from a machine-learned potential, ±1.2 kcal/mol)**

reaction	heat of reaction (kcal/mol)
CC(=O)Nc1ncnc2nc3c(cc12)CC(OC(F)(F)F)CC3 + water (O) ⇌ acetic acid (CC(=O)O) + Nc1ncnc2nc3c(cc12)CC(OC(F)(F)F)CC3	-3.7
CC(=O)Nc1ncnc2nc3c(cc12)CC(OC(F)(F)F)CC3 + chlorine (ClCl) ⇌ CC(=O)Nc1ncnc2nc3c(c(Cl)c12)CC(OC(F)(F)F)CC3 + hydrogen chloride (Cl)	-25.4
CC(=O)Nc1ncnc2nc3c(cc12)CC(OC(F)(F)F)CC3 + methane (C) ⇌ ethane (CC) + O=CNc1ncnc2nc3c(cc12)CC(OC(F)(F)F)CC3	7.5
CC(=O)Nc1ncnc2nc3c(cc12)CC(OC(F)(F)F)CC3 + chlorine (ClCl) ⇌ CC(=O)Nc1nc(Cl)nc2nc3c(cc12)CC(OC(F)(F)F)CC3 + hydrogen chloride (Cl)	-30.4
CC(=O)Nc1ncnc2nc3c(cc12)CC(OC(F)(F)F)CC3 + chlorine (ClCl) ⇌ CC(=O)Nc1ncnc2nc3c(cc12)C(Cl)C(OC(F)(F)F)CC3 + hydrogen chloride (Cl)	-28.0
CC(=O)Nc1ncnc2nc3c(cc12)CC(OC(F)(F)F)CC3 + chlorine (ClCl) ⇌ CC(=O)Nc1ncnc2nc3c(cc12)CC(OC(F)(F)F)C(Cl)C3 + hydrogen chloride (Cl)	-29.2
CC(=O)Nc1ncnc2nc3c(cc12)CC(OC(F)(F)F)CC3 + nitric acid (O[N+](=O)[O-]) ⇌ CC(=O)Nc1nc([N+](=O)[O-])nc2nc3c(cc12)CC(OC(F)(F)F)CC3 + water (O)	-25.7
CC(=O)Nc1ncnc2nc3c(cc12)CC(OC(F)(F)F)CC3 + nitric acid (O[N+](=O)[O-]) ⇌ CC(=O)Nc1ncnc2nc3c(c([N+](=O)[O-])c12)CC(OC(F)(F)F)CC3 + water (O)	-20.7